**Calculated bond strengths (gas phase, 298.15 K, from a machine-learned potential, ±0.5 kcal/mol)**

CC(=O)NC(C)(C)CC(N)=O:

bond	radicals formed	bond dissociation enthalpy (kcal/mol)
N-H	CC(=O)NC(C)(C)CC([NH])=O + hydrogen atom ([H])	114.5
N-H	CC(=O)[N]C(C)(C)CC(N)=O + hydrogen atom ([H])	108.4
C-H	[CH2]C(C)(CC(N)=O)NC(C)=O + hydrogen atom ([H])	103.4
C-N	CC(=O)NC(C)(C)C[C]=O + amino radical ([NH2])	100.8
C-H	[CH2]C(=O)NC(C)(C)CC(N)=O + hydrogen atom ([H])	98.5
C-H	CC(=O)NC(C)(C)[CH]C(N)=O + hydrogen atom ([H])	97.5
C-N	CC([NH])=O + C[C](C)CC(N)=O	97.5
C-N	acetyl radical (C[C]=O) + CC(C)([NH])CC(N)=O	96.6
C-C	[CH2]C(C)(C)NC(C)=O + N[C]=O	92.1
C-C	methyl radical ([CH3]) + CC(C)(CC(N)=O)N[C]=O	88.4
C-C	C[C](CC(N)=O)NC(C)=O + methyl radical ([CH3])	85.2
C-C	C[C](C)NC(C)=O + [CH2]C(N)=O	84.5

OCCN1CCNC1:

bond	radicals formed	bond dissociation enthalpy (kcal/mol)
O-H	[O]CCN1CCNC1 + hydrogen atom ([H])	107.2
C-O	hydroxyl radical ([OH]) + [CH2]CN1CCNC1	96.2
C-H	O[CH]CN1CCNC1 + hydrogen atom ([H])	93.7
C-H	OCCN1C[CH]NC1 + hydrogen atom ([H])	93.6
C-H	OC[CH]N1CCNC1 + hydrogen atom ([H])	93.2
C-H	OCCN1[CH]CNC1 + hydrogen atom ([H])	92.2
N-H	OCCN1CC[N]C1 + hydrogen atom ([H])	92.0
C-H	OCCN1[CH]NCC1 + hydrogen atom ([H])	90.1
C-C	[CH2]O + [CH2]N1CCNC1	80.6
C-N	[CH2]CO + C1CNC[N]1	79.1

C#CC1CCN(C(F)(F)F)C1:

bond	radicals formed	bond dissociation enthalpy (kcal/mol)
C-H	[C]#CC1CCN(C(F)(F)F)C1 + hydrogen atom ([H])	133.6
C-F	C#CC1CCN([C](F)F)C1 + fluorine atom ([F])	124.9
C-C	[C]#C + FC(F)(F)N1C[CH]CC1	122.1
C-H	C#CC1[CH]CN(C(F)(F)F)C1 + hydrogen atom ([H])	99.0
C-H	C#CC1[CH]N(C(F)(F)F)CC1 + hydrogen atom ([H])	94.4
C-N	C#CC1CC[N]C1 + F[C](F)F	94.1
C-H	C#CC1C[CH]N(C(F)(F)F)C1 + hydrogen atom ([H])	93.7
C-H	C#C[C]1CCN(C(F)(F)F)C1 + hydrogen atom ([H])	86.1

CS(=O)(=O)N1CCC(O)C1:

bond	radicals formed	bond dissociation enthalpy (kcal/mol)
O-H	CS(=O)(=O)N1CCC([O])C1 + hydrogen atom ([H])	105.8
C-H	[CH2]S(=O)(=O)N1CCC(O)C1 + hydrogen atom ([H])	103.8
C-H	CS(=O)(=O)N1C[CH]C(O)C1 + hydrogen atom ([H])	99.2
C-H	CS(=O)(=O)N1CC[C](O)C1 + hydrogen atom ([H])	96.7
C-O	CS(=O)(=O)N1C[CH]CC1 + hydroxyl radical ([OH])	95.3
C-H	CS(=O)(=O)N1[CH]C(O)CC1 + hydrogen atom ([H])	93.4
C-H	CS(=O)(=O)N1[CH]CC(O)C1 + hydrogen atom ([H])	93.2
C-S	methyl radical ([CH3]) + O=[S](=O)N1CCC(O)C1	73.7
N-S	C[S](=O)=O + OC1CC[N]C1	70.5